## Calculated bond strengths of C=COC(C=CNC(C)=O)c1ccc(C)cc1 (gas phase, 298.15 K, ±0.03 eV)

bond,radicals formed,bond dissociation enthalpy (eV)
C-O,C=C[O] + CC(=O)NC=C[CH]c1ccc(C)cc1,2.014
C-H,C=CO[C](C=CNC(C)=O)c1ccc(C)cc1 + [H] (hydrogen atom),3.384
C-N,C=COC(C=C[NH])c1ccc(C)cc1 + C[C]=O (acetyl radical),3.648
C-C,C=CO[CH]C=CNC(C)=O + Cc1cc[c]cc1,3.653
C-C,C=CO[CH]c1ccc(C)cc1 + [CH]=CNC(C)=O,3.877
C-C,C=COC(C=CN[C]=O)c1ccc(C)cc1 + [CH3] (methyl radical),3.884
C-H,[CH2]c1ccc(C(C=CNC(C)=O)OC=C)cc1 + [H] (hydrogen atom),4.040
N-H,C=COC(C=C[N]C(C)=O)c1ccc(C)cc1 + [H] (hydrogen atom),4.150
C-H,[CH2]C(=O)NC=CC(OC=C)c1ccc(C)cc1 + [H] (hydrogen atom),4.245
C-O,[CH]=C (vinyl radical) + CC(=O)NC=CC([O])c1ccc(C)cc1,4.324
C-C,C=COC(C=CNC(C)=O)c1cc[c]cc1 + [CH3] (methyl radical),4.490
C-H,C=[C]OC(C=CNC(C)=O)c1ccc(C)cc1 + [H] (hydrogen atom),4.752
C-H,C=COC(C=[C]NC(C)=O)c1ccc(C)cc1 + [H] (hydrogen atom),4.804
C-N,[CH]=CC(OC=C)c1ccc(C)cc1 + CC([NH])=O,4.845
C-H,C=COC([C]=CNC(C)=O)c1ccc(C)cc1 + [H] (hydrogen atom),4.872
C-H,[CH]=COC(C=CNC(C)=O)c1ccc(C)cc1 + [H] (hydrogen atom),4.880
C-H,C=COC(C=CNC(C)=O)c1c[c]c(C)cc1 + [H] (hydrogen atom),4.881
C-H,C=COC(C=CNC(C)=O)c1[c]cc(C)cc1 + [H] (hydrogen atom),4.903